## Geometry (computed, gas phase, Å, at the energy minimum)

### C=C(C)CC(O)(O)C#N, C6H9NO2

18
C=C(C)CC(O)(O)C#N C6H9NO2
N 1.660 2.420 2.544
H 1.579 -0.492 0.582
H -0.415 -1.811 -2.282
C 0.280 -1.277 -1.638
H -2.166 -1.972 -0.670
C 0.519 -0.280 0.717
C 1.050 1.917 1.702
C -0.318 -1.030 -0.286
H 0.673 2.573 -0.742
H -1.947 -1.293 1.036
C 0.324 1.237 0.596
C -1.546 -1.445 0.042
H 0.564 -0.339 -2.111
H 1.187 -1.875 -1.539
O -1.009 1.616 0.728
O 0.858 1.635 -0.637
H -1.528 0.974 0.225
H 0.237 -0.558 1.732

Rotational constants (GHz): 3.060, 1.051, 0.983

### CC#C[C@@H](N)Cc1ccc(C#N)cc1, C12H12N2

26
CC#C[C@@H](N)Cc1ccc(C#N)cc1 C12H12N2
H -0.483 -2.656 -2.114
H 0.142 -2.099 -0.729
N 3.208 0.685 4.375
C -1.930 -0.454 -0.072
H -0.505 1.831 0.292
H 1.562 2.362 -2.625
C 0.853 1.277 1.849
C 0.962 1.807 -3.345
C 0.632 -0.983 2.681
C 2.339 0.495 3.633
H -2.615 -1.201 0.327
H 1.344 2.238 1.884
H -2.291 -1.187 -2.037
C -1.413 -0.984 -1.421
H 0.953 -1.763 3.357
C 0.111 0.832 -2.669
C -0.592 0.024 -2.112
H -0.901 -2.163 1.764
N -0.732 -2.263 -1.215
C -0.186 1.044 0.961
H 0.361 2.518 -3.909
C -0.829 -0.196 0.917
C 1.266 0.260 2.712
C -0.407 -1.202 1.788
H 1.639 1.311 -4.038
H -2.487 0.465 -0.253

Rotational constants (GHz): 1.087, 0.395, 0.324

### CC(=O)OC[C@@H](N)C(F)(F)F, C5H8F3NO2

19
CC(=O)OC[C@@H](N)C(F)(F)F C5H8F3NO2
F 0.162 -2.754 -0.795
H 1.561 -0.896 -1.920
C 1.215 -0.635 -0.918
N 2.183 0.242 -0.299
C -0.109 0.081 -1.085
H -0.872 -0.575 -1.500
O -2.373 1.356 -0.763
H 0.026 0.932 -1.748
H -1.311 2.273 2.004
H 1.859 0.520 0.618
C 1.068 -1.970 -0.198
F 0.708 -1.840 1.081
H -2.091 0.720 2.263
C -2.070 1.595 1.618
H -3.038 2.081 1.612
F 2.235 -2.632 -0.211
O -0.519 0.543 0.206
C -1.712 1.177 0.225
H 3.076 -0.217 -0.192

Rotational constants (GHz): 2.043, 0.605, 0.592